Isomers, computed (gas phase, 298.15 K, machine-learned potential, ±1.1 kJ/mol):

**C9H14O5**

isomer                              relative enthalpy (kJ/mol)
C[C@@H](CCC(=O)O)OC(=O)C[C@@H]1CO1  15
C[C@@H](CCC(=O)O)OC(=O)C[C@H]1CO1   0

**C14H21N3O3S**

isomer                                               relative enthalpy (kJ/mol)
O=C([C@H](O)Cn1cncc1O)[C@@H]1CCCS[C@@H]2CCN[C@@H]21  27
O=C([C@@H](O)Cn1cncc1O)[C@@H]1CCCS[C@H]2CCN[C@H]21   15
O=C([C@@H](O)Cn1cncc1O)[C@@H]1CCCS[C@H]2CCN[C@@H]21  10
O=C([C@@H](O)Cn1cncc1O)[C@@H]1CCCS[C@@H]2CCN[C@H]21  0

**C11H11F2NO2**

isomer                            relative enthalpy (kJ/mol)
COc1cnc(/C=C\[C@@H]2CO2)cc1C(F)F  8
COc1cnc(/C=C/[C@@H]2CO2)cc1C(F)F  0